Calculated bond lengths and angles of COc1cocn1 (gas phase, atoms numbered as in the SMILES, hydrogens last):

bond: length (Å)
C1-O2: 1.425
O2-C3: 1.339
C3:C4: 1.355
C4:O5: 1.375
O5:C6: 1.339
C6:N7: 1.294
N7:C3: 1.380

angle: value (degrees)
C1-O2-C3: 115.1
O2-C3-C4: 126.8
O2-C3-N7: 123.3
C4-C3-N7: 109.9
C3-C4-O5: 106.8
C4-O5-C6: 104.5
O5-C6-N7: 115.1
C6-N7-C3: 103.7